## Electron affinities of radicals (computed, isolated molecules, 298.15 K, ±2 kJ/mol)

radical: anion, electron affinity (kJ/mol)
COC(=O)C1=CC(C#N)=N[N]1: COC(=O)c1cc(C#N)n[n-]1, 415
[C]#CC1CC(C)CS1: [C-]#CC1CC(C)CS1, 294
[CH2]C(=O)NCC(=O)NCCl: [CH2-]C(=O)NCC(=O)NCCl, 221
CC(=O)[N]CC(=O)NCCl: CC(=O)[N-]CC(=O)NCCl, 340
CC(=O)N[CH]C(=O)NCCl: CC(=O)N[CH-]C(=O)NCCl, 189
CC(=O)NCC(=O)[N]CCl: CC(=O)NCC(=O)[N-]CCl, 351